Reaction enthalpies from bond strengths (computed, isolated molecules, 298.15 K, bond dissociation enthalpies in kcal/mol, ±0.5 kcal/mol):

C#CCOC(=O)C(N)Cl + [H][H] → COC(=O)C(N)Cl + C#C: ΔH -7.9 kcal/mol
  broken: C-C in C#CCOC(=O)C(N)Cl 121.3, H-H in [H][H] 104.1
  formed: C-H in COC(=O)C(N)Cl 100.1, C-H in C#C 133.2

NCCC(=O)Cl + N → NCl + NCCC=O: ΔH 41.1 kcal/mol
  broken: Cl-C in NCCC(=O)Cl 84.8, N-H in N 107.2
  formed: Cl-N in NCl 61.3, C-H in NCCC=O 89.6

CN(C=O)CC1CCC1 + C → CC=O + CNCC1CCC1: ΔH 19.9 kcal/mol
  broken: C-N in CN(C=O)CC1CCC1 93.4, C-H in C 104.7
  formed: C-C in CC=O 84.4, N-H in CNCC1CCC1 93.8